## Effects of one substituent, calculated (isolated molecules, 298.15 K, machine-learned potential, ±0.4 kcal/mol)

### Addition of hydrogen cyanide to the carbonyl group with C#N

substituent	molecule	product	reaction enthalpy (kcal/mol)
H	CC(C)CC=O	CC(C)CC(O)C#N	-12.9
fluoromethyl	CC(C)CC(=O)CF	CC(C)CC(O)(C#N)CF	-11.0
vinyl	C=CC(=O)CC(C)C	C=CC(O)(C#N)CC(C)C	-8.0
hydroxymethyl	CC(C)CC(=O)CO	CC(C)CC(O)(C#N)CO	-9.9
2-hydroxyethyl	CC(C)CC(=O)CCO	CC(C)CC(O)(C#N)CCO	-10.2

### Hydrolysis of the C(=O)-O bond with O

substituent	molecule	product	reaction enthalpy (kcal/mol)
hydroxy	NC(O)C(=O)OCO	NC(O)C(=O)O + OCO	2.2
methoxy	COC(N)C(=O)OCO	COC(N)C(=O)O + OCO	3.7
cyano	N#CC(N)C(=O)OCO	N#CC(N)C(=O)O + OCO	3.4
mercapto	NC(S)C(=O)OCO	NC(S)C(=O)O + OCO	3.5
acetamido	CC(=O)NC(N)C(=O)OCO	CC(=O)NC(N)C(=O)O + OCO	0.5

### Loss of water

substituent	molecule	product	reaction enthalpy (kcal/mol)
cyano	CCC(O)C#N	CC=CC#N + O	4.6
acetoxy	CCC(O)OC(C)=O	CC=COC(C)=O + O	18.6
carbamoyl	CCC(O)C(N)=O	CC=CC(N)=O + O	9.7
ethynyl	C#CC(O)CC	C#CC=CC + O	4.9
4-aminophenyl	CCC(O)c1ccc(N)cc1	CC=Cc1ccc(N)cc1 + O	7.6